Computed isomers (gas phase, 298.15 K)

C11H10N2 (±0.6 kcal/mol):

isomer	enthalpy above the lowest of these (kcal/mol)
Nc1ncccc1-c1ccccc1	0.0
2-(4-aminophenyl)pyridine (Nc1ccc(-c2ccccn2)cc1)	4.3
Nc1cccnc1-c1ccccc1	5.7
3-(4-aminophenyl)pyridine (Nc1ccc(-c2cccnc2)cc1)	6.2
CCc1cccc2cc(C#N)[nH]c12	7.0
Cc1cccnc1-c1ccncc1	11.7
C[C@@H](C#N)Cc1ccc(C#N)cc1	14.9
Cc1ccc(CC(C#N)C#N)cc1	22.3
C=Cc1ccc(-c2ccncc2)[nH]1	22.8
C#Cc1cc2cccc(CN)c2[nH]1	41.1
CC#CC[C@@H](C#N)c1ccncc1	54.7
C#CCC[C@@H](C#N)c1ccncc1	57.2

C9H11NO4 (±0.2 kcal/mol):

isomer	enthalpy above the lowest of these (kcal/mol)
CC(=O)C[C@@H]1C(=O)NC(=O)[C@H]1[C@@H]1CO1	0.0
CC(=O)C[C@@H]1C(=O)NC(=O)[C@H]1[C@H]1CO1	0.5
CC(=O)C[C@@H]1C(=O)NC(=O)[C@@H]1[C@@H]1CO1	0.6
CC(=O)C[C@@H]1C(=O)NC(=O)[C@@H]1[C@H]1CO1	1.3

C7H9NO (±0.19 kcal/mol):

isomer	enthalpy above the lowest of these (kcal/mol)
C/C=N/Cc1ccco1	0.0
C/C=N\Cc1ccco1	3.3

C8H13F3O3 (±0.6 kcal/mol):

isomer	enthalpy above the lowest of these (kcal/mol)
CC(C)[C@@H](O)CC(=O)COC(F)(F)F	0.0
CC(C)(C)[C@@H](O)C(=O)COC(F)(F)F	1.1
CO[C@@](O)(CC1CCC1)OC(F)(F)F	16.3